**Computed bond dissociation enthalpies of CSc1cccc(C=CCCc2ccccc2)c1 (gas phase, 298.15 K, ±3 kJ/mol)**

{"bond": "C-S", "radicals_formed": "[CH3] + [S]c1cccc(C=CCCc2ccccc2)c1", "bond_dissociation_enthalpy_kj_per_mol": 283.3}
{"bond": "C-S", "radicals_formed": "C[S] + [c]1cccc(C=CCCc2ccccc2)c1", "bond_dissociation_enthalpy_kj_per_mol": 363.5}
{"bond": "C-C", "radicals_formed": "CSc1c[c]ccc1 + [CH]=CCCc1ccccc1", "bond_dissociation_enthalpy_kj_per_mol": 491.7}
{"bond": "C-C", "radicals_formed": "[CH]=Cc1cccc(SC)c1 + [CH2]Cc1ccccc1", "bond_dissociation_enthalpy_kj_per_mol": 427.9}
{"bond": "C-C", "radicals_formed": "[CH2]C=Cc1cccc(SC)c1 + [CH2]c1ccccc1", "bond_dissociation_enthalpy_kj_per_mol": 248.3}
{"bond": "C-C", "radicals_formed": "[CH2]CC=Cc1cccc(SC)c1 + [c]1ccccc1", "bond_dissociation_enthalpy_kj_per_mol": 434.7}
{"bond": "C-H", "radicals_formed": "[CH2]Sc1cccc(C=CCCc2ccccc2)c1 + [H]", "bond_dissociation_enthalpy_kj_per_mol": 394.2}
{"bond": "C-H", "radicals_formed": "CSc1[c]ccc(C=CCCc2ccccc2)c1 + [H]", "bond_dissociation_enthalpy_kj_per_mol": 473.3}
{"bond": "C-H", "radicals_formed": "CSc1c[c]cc(C=CCCc2ccccc2)c1 + [H]", "bond_dissociation_enthalpy_kj_per_mol": 470.2}
{"bond": "C-H", "radicals_formed": "CSc1cc[c]c(C=CCCc2ccccc2)c1 + [H]", "bond_dissociation_enthalpy_kj_per_mol": 472.0}
{"bond": "C-H", "radicals_formed": "CSc1cccc([C]=CCCc2ccccc2)c1 + [H]", "bond_dissociation_enthalpy_kj_per_mol": 428.7}
{"bond": "C-H", "radicals_formed": "CSc1cccc(C=[C]CCc2ccccc2)c1 + [H]", "bond_dissociation_enthalpy_kj_per_mol": 449.8}
{"bond": "C-H", "radicals_formed": "CSc1cccc(C=C[CH]Cc2ccccc2)c1 + [H]", "bond_dissociation_enthalpy_kj_per_mol": 335.8}
{"bond": "C-H", "radicals_formed": "CSc1cccc(C=CC[CH]c2ccccc2)c1 + [H]", "bond_dissociation_enthalpy_kj_per_mol": 373.5}
{"bond": "C-H", "radicals_formed": "CSc1cccc(C=CCCc2[c]cccc2)c1 + [H]", "bond_dissociation_enthalpy_kj_per_mol": 470.7}
{"bond": "C-H", "radicals_formed": "CSc1cccc(C=CCCc2c[c]ccc2)c1 + [H]", "bond_dissociation_enthalpy_kj_per_mol": 469.2}
{"bond": "C-H", "radicals_formed": "CSc1cccc(C=CCCc2cc[c]cc2)c1 + [H]", "bond_dissociation_enthalpy_kj_per_mol": 472.6}
{"bond": "C-H", "radicals_formed": "CSc1[c]c(C=CCCc2ccccc2)ccc1 + [H]", "bond_dissociation_enthalpy_kj_per_mol": 466.8}